## Calculated bonds broken and formed (isolated molecules, 298.15 K, bond dissociation enthalpies in kcal/mol, from a machine-learned potential, ±0.5 kcal/mol)

C#CCCOC(=O)O + ammonia, N -> C#CCCN + O=C(O)O
Broken: C-O in C#CCCOC(=O)O 90.6, N-H in ammonia, N 107.2
Formed: C-N in C#CCCN 87.2, O-H in O=C(O)O 110.4
ΔH = 197.8 - 197.6 = 0.2 kcal/mol